Conformers (computed, isolated molecules, atoms numbered as in the SMILES, hydrogens last, machine-learned potential, ±0.4 kJ/mol):

**Nc1cnc(CCC[C@@H]2C[C@H](S)N[C@@](Br)(S(N)(=O)=O)C2)[nH]1**

conformer: shape, ΔE (kJ/mol)
1: H22-N1-C2-C3 24°; N4-C5-C6-C7 56°; C5-C6-C7-C8 51°; C6-C7-C8-C9 46°; C7-C8-C9-C10 -177°; C8 on C9 equatorial; S12 on C11 equatorial; Br15 on C14 equatorial; S16 on C14 axial; hydrogen bond N21-H···O18 2.28 Å, 0.0
2: H22-N1-C2-C3 18°; N4-C5-C6-C7 95°; C5-C6-C7-C8 -52°; C6-C7-C8-C9 90°; C7-C8-C9-C10 -159°; C8 on C9 equatorial; S12 on C11 equatorial; Br15 on C14 equatorial; S16 on C14 axial; hydrogen bond N1-H···O19 2.18 Å, 0.2
3: H22-N1-C2-C3 -110°; N4-C5-C6-C7 54°; C5-C6-C7-C8 75°; C6-C7-C8-C9 -63°; C7-C8-C9-C10 -63°; C8 on C9 equatorial; S12 on C11 equatorial; Br15 on C14 equatorial; S16 on C14 axial, 1.0
4: H22-N1-C2-C3 105°; N4-C5-C6-C7 54°; C5-C6-C7-C8 51°; C6-C7-C8-C9 45°; C7-C8-C9-C10 -176°; hydrogen bond N21-H···O19 2.21 Å, 8.1
5: H22-N1-C2-C3 -12°; N4-C5-C6-C7 56°; C5-C6-C7-C8 52°; C6-C7-C8-C9 46°; C7-C8-C9-C10 -178°; C8 on C9 equatorial; S12 on C11 equatorial; Br15 on C14 equatorial; S16 on C14 axial; hydrogen bond N21-H···O19 2.17 Å, 9.1

**Nc1cnc(CCC[C@@H]2C[C@H](S)N[C@](Br)(S(N)(=O)=O)C2)[nH]1**

1: H22-N1-C2-C3 -100°; N4-C5-C6-C7 95°; C5-C6-C7-C8 -52°; C6-C7-C8-C9 87°; C7-C8-C9-C10 -156°; C8 on C9 equatorial; S12 on C11 equatorial; Br15 on C14 axial; S16 on C14 equatorial, 0.0
2: H22-N1-C2-C3 59°; N4-C5-C6-C7 102°; C5-C6-C7-C8 -52°; C6-C7-C8-C9 -55°; C7-C8-C9-C10 -59°; C8 on C9 equatorial; S12 on C11 equatorial; Br15 on C14 axial; S16 on C14 equatorial, 5.6
3: H22-N1-C2-C3 39°; N4-C5-C6-C7 36°; C5-C6-C7-C8 67°; C6-C7-C8-C9 -173°; C7-C8-C9-C10 -170°; C8 on C9 equatorial; S12 on C11 equatorial; Br15 on C14 axial; S16 on C14 equatorial, 8.8
4: H22-N1-C2-C3 42°; N4-C5-C6-C7 101°; C5-C6-C7-C8 -64°; C6-C7-C8-C9 178°; C7-C8-C9-C10 -68°; C8 on C9 equatorial; S12 on C11 equatorial; Br15 on C14 axial; S16 on C14 equatorial, 11.8
5: H22-N1-C2-C3 -45°; N4-C5-C6-C7 6°; C5-C6-C7-C8 180°; C6-C7-C8-C9 174°; C7-C8-C9-C10 -175°; C8 on C9 equatorial; S12 on C11 equatorial; Br15 on C14 axial; S16 on C14 equatorial, 16.4

**Nc1cnc(CNc2ncncn2)cn1**

1: H16-N1-C2-C3 -28°; N4-C5-C6-N7 66°; C5-C6-N7-C8 77°; C6-N7-C8-N9 -169°, 0.0
2: H16-N1-C2-C3 -27°; N4-C5-C6-N7 -70°; C5-C6-N7-C8 -77°; C6-N7-C8-N9 170°, 0.3
3: H16-N1-C2-C3 27°; N4-C5-C6-N7 72°; C5-C6-N7-C8 76°; C6-N7-C8-N9 12°, 0.3
4: H16-N1-C2-C3 -28°; N4-C5-C6-N7 -18°; C5-C6-N7-C8 -174°; C6-N7-C8-N9 3°, 1.0

**Nc1cnc(CO)nn1**

1: H10-N1-C2-C3 -31°; N4-C5-C6-O7 179°; C5-C6-O7-H15 1°; hydrogen bond O7-H···N8 2.03 Å, 0.0
2: H10-N1-C2-C3 -30°; N4-C5-C6-O7 1°; C5-C6-O7-H15 -2°; hydrogen bond O7-H···N4 2.03 Å, 4.8
3: H10-N1-C2-C3 -167°; N4-C5-C6-O7 72°; C5-C6-O7-H15 -174°, 17.0